## Computed reaction energies (isolated molecules, 298.15 K, from a machine-learned potential, ±0.6 kcal/mol)

reaction	type	reaction enthalpy (kcal/mol)
C#CCSC + chlorine, ClCl ⇌ C#CC(Cl)SC + hydrogen chloride, Cl	chlorination of a saturated carbon	-25.7
CC(C)(C)N1CCC(C(F)(F)F)CC1 + chlorine, ClCl ⇌ CC(C)(C)N1CCC(Cl)(C(F)(F)F)CC1 + hydrogen chloride, Cl	chlorination of a saturated carbon	-27.9
CC(=O)Oc1cnc(CN)cn1 + nitric acid, O[N+](=O)[O-] ⇌ CC(=O)Oc1cnc(CN)c([N+](=O)[O-])n1 + water, O	nitration of the aromatic ring with nitric acid	-25.1
CCc1cnsc1 + nitric acid, O[N+](=O)[O-] ⇌ CCc1csnc1[N+](=O)[O-] + water, O	nitration of the aromatic ring with nitric acid	-25.9
COC1CCC(=O)C(C2CC2)C1 + hydrogen cyanide, C#N ⇌ COC1CCC(O)(C#N)C(C2CC2)C1	addition of hydrogen cyanide to the carbonyl group	-13.3
NCCCCCF + chlorine, ClCl ⇌ NCCCCC(F)Cl + hydrogen chloride, Cl	chlorination of a saturated carbon	-31.7
CCC(=O)Cl + water, O ⇌ propionic acid, CCC(=O)O + hydrogen chloride, Cl	hydrolysis of the acyl chloride	-9.1